Tautomeric equilibria (calculated, gas phase, 298.15 K, ±0.7 kcal/mol):

tautomer A: tautomer B | ΔH (A to B) (kcal/mol) | ΔG (A to B) (kcal/mol) | B at equilibrium (%)
CC(=O)N=C1C=CC2=CC=CC(C(=O)O)C2=C1: CC(=O)Nc1ccc2cccc(C(=O)O)c2c1 | -45.2 | -44.7 | >99
CC(=O)N=C1C=Cc2cccc(=C(O)O)c2=C1: CC(=O)Nc1ccc2cccc(C(=O)O)c2c1 | -53.3 | -53.4 | >99
C=C(O)N=C1C=CC2=CC=CC(C(=O)O)C2=C1: CC(=O)Nc1ccc2cccc(C(=O)O)c2c1 | -61.4 | -61.7 | >99
C=C(O)Nc1ccc2cccc(C(=O)O)c2c1: CC(=O)Nc1ccc2cccc(C(=O)O)c2c1 | -24.2 | -24.7 | >99
CC(O)=Nc1ccc2cccc(C(C)(C)C)c2c1: CC(=O)Nc1ccc2cccc(C(C)(C)C)c2c1 | -10.3 | -10.9 | >99
C=C(O)Nc1ccc2cccc(C(C)(C)C)c2c1: CC(=O)Nc1ccc2cccc(C(C)(C)C)c2c1 | -24.6 | -25.3 | >99
C=C(O)N=C1C=CC2=CC=CC(C(C)=O)C2=C1: CC(=O)Nc1ccc2cccc(C(C)=O)c2c1 | -58.7 | -58.8 | >99
CC(=O)N=C1C=CC2=CC=CC(C(C)=O)C2=C1: CC(=O)Nc1ccc2cccc(C(C)=O)c2c1 | -42.7 | -42.0 | >99
C=C(O)c1cccc2ccc(NC(C)=O)cc12: CC(=O)Nc1ccc2cccc(C(C)=O)c2c1 | -12.0 | -12.0 | >99
C=C(O)N=C1C=Cc2cccc(=C(C)O)c2=C1: CC(=O)Nc1ccc2cccc(C(C)=O)c2c1 | -59.9 | -60.8 | >99